Distorted molecules, calculated positions (Å) and forces (kcal/mol/Å, ±0.2). Atoms in the order of the SMILES, hydrogens last

N#CC[C@H]1CC[C@H](c2cccs2)C1=O:

Energy above the relaxed shape: 195.1 kcal/mol

atom x y z Fx Fy Fz
N1 2.319 3.107 1.748 -58.8 230.0 488.1
C2 2.422 2.699 0.812 58.4 -217.7 -433.1
C3 2.615 1.839 -0.272 -17.9 71.7 -153.9
C4 1.761 0.647 -0.372 32.8 -46.1 -83.0
C5 2.246 -0.362 0.578 -207.2 42.1 101.5
C6 0.717 -1.249 0.773 86.9 21.3 -112.3
C7 -0.255 -0.157 0.351 -196.8 -231.3 198.8
C8 -1.685 -0.746 -0.082 60.8 16.1 23.9
C9 -2.875 -0.294 0.412 27.3 -101.8 -121.6
C10 -3.849 -0.960 -0.424 -100.5 64.3 102.0
C11 -3.497 -1.832 -1.289 43.0 -101.0 -112.9
S12 -1.767 -2.051 -1.339 -3.7 51.4 37.0
C13 0.192 0.758 -0.366 139.3 354.0 -257.1
O14 -0.297 1.902 -1.134 45.4 -159.9 106.0
H15 3.671 1.625 -0.537 -15.7 4.5 12.7
H16 2.171 2.516 -1.315 34.6 -35.5 66.2
H17 2.059 0.191 -1.428 -25.4 22.7 35.4
H18 2.230 0.173 1.554 7.3 -5.9 -3.3
H19 2.989 -0.975 0.660 106.8 -77.4 -24.8
H20 0.613 -1.796 1.645 -13.2 -10.0 43.1
H21 0.759 -1.985 -0.084 -1.4 10.8 20.5
H22 -0.462 0.306 1.367 -4.1 3.6 -18.2
H23 -3.177 0.390 1.067 -9.2 63.1 61.9
H24 -4.906 -0.844 -0.101 13.6 2.4 -18.8
H25 -3.961 -2.478 -2.110 -2.3 28.5 41.7

C=C(C)C[C@H](S)C=O:

Energy above the relaxed shape: 131.6 kcal/mol

atom x y z Fx Fy Fz
C1 1.925 1.216 -0.011 59.2 -9.2 14.1
C2 1.008 0.452 -0.533 -52.4 -124.3 -8.5
C3 1.418 -1.109 -1.041 -157.6 46.9 1.7
C4 -0.659 0.657 -0.526 241.2 152.2 -86.1
C5 -1.350 -0.141 0.260 -152.9 -66.1 -123.7
S6 -3.055 0.525 0.093 -31.8 -24.0 32.6
C7 -1.172 -0.264 1.525 149.4 -148.4 309.6
O8 -0.744 -1.448 2.132 -64.1 98.5 -80.5
H9 1.686 2.121 0.510 4.2 11.8 -0.5
H10 3.003 0.782 0.003 -43.8 28.3 0.6
H11 0.947 -1.067 -2.110 10.2 -16.3 40.7
H12 2.407 -1.159 -1.253 72.1 -16.5 7.6
H13 0.787 -1.956 -0.340 54.4 55.1 -46.5
H14 -0.719 0.818 -1.576 -36.3 -17.0 -19.3
H15 -0.584 1.643 -0.140 -15.0 31.6 10.5
H16 -1.465 -1.056 -0.190 -0.5 -61.1 -16.7
H17 -3.425 -0.465 0.998 -12.2 22.3 -19.4
H18 -0.847 0.402 2.316 -24.1 36.1 -16.1

Fc1ccc([C@H]2C=N2)cc1:

Energy above the relaxed shape: 19.6 kcal/mol

atom x y z Fx Fy Fz
F1 -2.000 -1.112 -2.753 -31.8 -14.3 -32.3
C2 -1.375 -0.685 -1.702 35.4 11.0 51.1
C3 -2.020 -0.053 -0.646 -24.2 17.0 -20.7
C4 -1.253 0.516 0.388 54.4 -71.1 -80.9
C5 0.145 0.297 0.414 -30.3 -4.4 -17.9
C6 0.921 0.751 1.555 -64.2 67.8 23.6
C7 2.127 0.171 1.917 68.6 55.2 -14.6
N8 2.353 1.304 1.272 -17.6 -73.7 40.7
C9 0.757 -0.384 -0.656 9.2 15.8 27.1
C10 0.001 -0.906 -1.656 -31.9 19.2 2.2
H11 -3.128 0.113 -0.751 29.7 -4.8 9.2
H12 -1.745 0.885 1.163 -41.3 45.3 75.8
H13 0.276 1.410 2.292 33.0 -33.3 -28.1
H14 2.738 -0.558 2.431 -5.0 -2.5 -3.5
H15 1.841 -0.433 -0.701 -4.6 -5.1 2.5
H16 0.430 -1.371 -2.473 20.5 -21.9 -34.4

O=C(O)CC#C[C@H]1CO1:

Energy above the relaxed shape: 79.6 kcal/mol

atom x y z Fx Fy Fz
O1 -1.983 1.332 -1.016 43.6 51.6 -62.4
C2 -2.302 0.687 -0.119 -168.5 44.4 0.4
O3 -3.668 0.687 0.362 -23.7 77.0 -43.3
C4 -1.787 -0.313 0.612 100.9 -186.0 45.6
C5 -0.399 -0.669 0.237 26.0 18.2 3.8
C6 0.787 -0.719 -0.032 6.2 18.6 12.0
C7 2.256 -0.740 -0.253 -48.1 -79.5 -140.9
C8 3.258 0.384 -0.304 -273.9 -33.4 212.1
O9 3.105 -0.740 0.728 65.6 36.8 41.2
H10 -4.191 1.477 -0.114 44.2 -60.2 32.8
H11 -2.324 -1.325 0.433 2.1 43.4 0.5
H12 -1.864 -0.238 1.671 -2.3 13.6 17.1
H13 2.443 -1.567 -1.155 -5.9 39.9 52.5
H14 3.902 0.349 -0.909 214.2 -13.4 -184.6
H15 2.625 1.202 -0.061 19.7 28.7 13.1

CCC1=CC(=O)OC1=O:

Energy above the relaxed shape: 234.7 kcal/mol

atom x y z Fx Fy Fz
C1 -1.901 0.036 -0.733 -46.0 -16.4 -114.5
C2 -0.651 1.031 -0.218 -399.4 33.7 31.8
C3 0.093 0.170 0.066 508.4 -327.5 191.1
C4 0.815 -1.084 0.156 -416.5 48.4 -180.6
C5 1.978 -1.153 0.549 337.8 -96.9 227.6
O6 2.474 -2.213 1.051 -20.8 45.9 -61.9
O7 2.691 0.033 1.108 -126.9 10.8 -59.8
C8 1.476 0.883 0.929 28.7 141.0 8.7
O9 1.462 2.119 1.206 5.8 -119.5 -16.7
H10 -1.551 -0.492 -1.711 -3.5 23.3 30.1
H11 -2.821 0.618 -1.176 38.5 -17.2 30.3
H12 -2.299 -0.891 -0.239 17.1 33.3 19.9
H13 -0.625 1.647 -0.866 34.0 185.2 -190.6
H14 -1.318 1.346 0.503 -8.1 40.1 61.7
H15 0.127 -1.922 -0.269 50.8 15.9 23.1

C=C(C)/C=C/N=[N+]=[N-]:

Energy above the relaxed shape: 23.7 kcal/mol

atom x y z Fx Fy Fz
C1 -1.038 1.824 -1.256 0.0 0.3 0.0
C2 -0.302 1.011 -0.483 1.1 0.5 0.5
C3 0.877 1.524 0.292 -0.6 1.0 -0.3
C4 -0.643 -0.401 -0.389 7.8 4.0 5.1
C5 0.034 -1.288 0.354 72.9 19.1 50.8
N6 -0.372 -2.639 0.383 5.8 5.5 2.9
N7 0.318 -3.383 1.089 1.4 -4.8 2.4
N8 0.867 -4.167 1.698 -1.6 3.4 -2.1
H9 -0.805 2.875 -1.345 0.0 -0.1 0.0
H10 -1.885 1.448 -1.813 -0.3 -0.2 -0.2
H11 0.747 1.353 1.361 0.0 0.1 -0.1
H12 1.795 1.017 -0.010 0.0 0.1 -0.1
H13 1.006 2.591 0.130 -0.2 0.2 -0.4
H14 -1.497 -0.751 -0.955 0.0 -1.7 0.5
H15 1.158 -0.935 1.124 -86.2 -27.7 -58.9

Fc1ccc([C@H]2CCC=C[C@@H]2Cl)cc1:

Energy above the relaxed shape: 108.9 kcal/mol

atom x y z Fx Fy Fz
F1 -0.569 -1.568 -4.882 7.8 37.8 44.3
C2 -0.454 -1.175 -3.514 -2.2 -22.5 -27.5
C3 -0.155 0.212 -3.081 0.1 -69.3 -191.7
C4 0.105 0.429 -1.843 -25.4 -65.8 91.4
C5 -0.191 -0.659 -0.816 63.7 170.0 -58.2
C6 -0.022 -0.236 0.529 -81.8 -2.9 80.7
C7 1.235 0.315 1.020 115.5 15.3 -139.9
C8 1.533 0.519 2.391 -3.9 -56.1 131.5
C9 0.472 1.223 3.139 -31.6 -13.9 -27.4
C10 -0.644 1.291 2.464 -175.5 47.7 -33.5
C11 -1.131 0.742 0.987 41.2 -0.2 73.4
Cl12 -2.837 0.070 1.064 33.1 9.2 -0.6
C13 -0.585 -1.774 -1.271 -23.1 -164.9 -39.0
C14 -0.599 -2.225 -2.656 31.3 209.5 65.2
H15 0.092 0.839 -4.032 -15.1 -11.4 52.5
H16 0.330 1.397 -1.661 23.4 62.4 36.1
H17 -0.254 -1.054 1.189 1.2 -22.7 5.9
H18 2.061 -0.386 0.513 -31.5 29.3 29.1
H19 1.494 1.292 0.458 -15.3 -24.9 15.8
H20 2.372 1.077 2.719 38.5 2.0 -20.1
H21 1.581 -0.493 2.974 10.0 29.7 -24.9
H22 0.422 1.521 4.161 18.5 7.6 10.8
H23 -1.709 1.920 2.806 76.7 -41.6 -4.2
H24 -1.157 1.648 0.458 -9.1 21.0 -30.4
H25 -0.764 -2.593 -0.576 -3.5 5.0 4.9
H26 -0.887 -3.091 -2.898 -43.0 -150.1 -44.0

C=C(C)COC(=N)CC#CC:

Energy above the relaxed shape: 28.0 kcal/mol

atom x y z Fx Fy Fz
C1 -1.020 -2.913 2.845 -111.2 26.3 64.2
C2 -1.112 -1.634 2.511 85.2 41.5 -51.4
C3 -2.015 -0.544 2.917 -46.7 -32.4 41.5
C4 0.062 -1.034 1.601 -46.6 -35.5 75.9
O5 -0.547 -0.447 0.523 -14.3 0.5 -17.9
C6 0.327 0.009 -0.340 50.1 50.3 -39.0
N7 1.598 0.035 -0.148 -29.3 -11.8 12.0
C8 -0.395 0.666 -1.507 2.8 -11.4 -10.6
C9 0.432 1.393 -2.498 2.9 -28.6 13.5
C10 1.269 1.829 -3.256 -20.3 17.2 3.9
C11 2.099 2.571 -4.203 -19.2 -68.1 -45.1
H12 -0.441 -3.647 2.446 44.3 -33.8 -23.3
H13 -1.881 -3.263 3.543 37.4 6.1 -25.7
H14 -2.553 -0.064 2.103 -0.9 -8.6 -3.1
H15 -2.725 -1.002 3.669 5.2 17.5 -20.4
H16 -1.527 0.246 3.445 16.8 9.9 6.5
H17 0.705 -0.359 2.146 -4.0 13.7 6.1
H18 0.693 -1.818 1.337 24.6 -33.8 -20.8
H19 2.026 0.555 -0.897 2.8 -0.6 -9.2
H20 -1.050 1.383 -1.063 -17.5 9.0 7.1
H21 -1.020 -0.145 -1.928 5.3 14.6 -5.3
H22 3.062 2.590 -3.791 35.9 7.0 4.6
H23 2.116 1.892 -5.171 4.6 38.5 38.4
H24 1.747 3.550 -4.437 -7.9 12.4 -1.8